Enthalpies of isomers of C12H21FN2 (calculated, gas phase, 298.15 K, ±0.2 kcal/mol)

| isomer | relative enthalpy (kcal/mol) |
| --- | --- |
| CC(C)[C@@]1(/N=N/C2CC2)C[C@H](F)C[C@@H]1C | 2.0 |
| CC(C)[C@@]1(/N=N/C2CC2)C[C@@H](F)C[C@H]1C | 0.3 |
| CC(C)[C@@]1(/N=N/C2CC2)C[C@@H](F)C[C@@H]1C | 0.0 |